Calculated enthalpies of isomers of C5H10O3Si (gas phase, 298.15 K, machine-learned potential, ±0.19 kcal/mol):

| isomer | relative enthalpy (kcal/mol) |
| --- | --- |
| CO[C@@H]1COC(=O)[C@@H]1[SiH3] | 0.0 |
| CO[C@@H]1COC(=O)[C@H]1[SiH3] | 0.5 |